# Reaction enthalpies from bond strengths (calculated, gas phase, 298.15 K, bond dissociation enthalpies in kcal/mol, ±0.5 kcal/mol)

CC(C)(C)COCOCc1cccs1 + O -> CC(C)(C)COO + COCc1cccs1
Broken: O-C in CC(C)(C)COCOCc1cccs1 89.4, O-H in O 118.6
Formed: O-O in CC(C)(C)COO 42.7, C-H in COCc1cccs1 96.7
ΔH = 208.0 - 139.4 = 68.6 kcal/mol

CC(C)COCOCC=O + S -> CS + CCCOCOCC=O
Broken: C-C in CC(C)COCOCC=O 89.6, S-H in S 90.9
Formed: C-S in CS 74.4, C-H in CCCOCOCC=O 99.6
ΔH = 180.5 - 174.0 = 6.5 kcal/mol

CCCOCOCF + CCl -> CCCOCOC + FCCl
Broken: O-C in CCCOCOCF 93.1, C-Cl in CCl 83.6
Formed: O-C in CCCOCOC 83.3, C-Cl in FCCl 84.9
ΔH = 176.7 - 168.2 = 8.5 kcal/mol

CCCOCOCN(C)C + CCl -> C + CCCOCOCN(C)CCl
Broken: H-C in CCCOCOCN(C)C 93.6, C-Cl in CCl 83.6
Formed: H-C in C 104.7, C-Cl in CCCOCOCN(C)CCl 80.8
ΔH = 177.2 - 185.5 = -8.3 kcal/mol